# Reaction thermochemistry (computed, gas phase, 298.15 K, ±0.02 eV)

reaction	heat of reaction (eV)	Gibbs energy of reaction (eV)	log10 K
C=Cc1cc[nH]n1 + bromine (BrBr) -> BrCC(Br)c1cc[nH]n1	-1.126	-0.647	10.9
CP(C)CC(=N)Cl + methane (C) -> CCP(C)C + N=CCl	0.435	0.323	-5.5